Bonds broken and formed (computed, gas phase, 298.15 K, bond dissociation enthalpies in kJ/mol, from a machine-learned potential, ±2 kJ/mol):

C=CC(O)SC=CC(C)C + Cl -> C=CC(O)SC=CC(C)(C)Cl + [H][H]
Broken: C-H in C=CC(O)SC=CC(C)C 340, Cl-H in Cl 431
Formed: C-Cl in C=CC(O)SC=CC(C)(C)Cl 284, H-H in [H][H] 435
ΔH = 771 - 719 = 52 kJ/mol

O=COCCc1ccccc1 + CCl -> C + O=COCCc1ccc(Cl)cc1
Broken: H-C in O=COCCc1ccccc1 473, C-Cl in CCl 350
Formed: H-C in C 438, C-Cl in O=COCCc1ccc(Cl)cc1 406
ΔH = 823 - 844 = -21 kJ/mol